Geometry, computed (gas phase, Å, at the energy minimum)

20
C8H10O2
H -0.6975 0.8106 -1.5070
C -0.3200 -1.2708 0.1669
C 0.1905 0.1367 0.3977
C 1.7115 0.1917 0.2853
H -1.4574 -3.1996 -1.1866
C -0.0134 3.4302 2.1761
H 0.2680 -1.9707 0.7678
C -0.4360 -2.9270 -1.4696
O 2.4271 -0.7714 0.3829
H -1.3719 -1.3476 0.4655
H -0.3086 -3.0776 -2.5373
C -0.2980 2.9703 1.0956
H -0.0175 0.4271 1.4341
H 0.2384 3.8380 3.1234
C -0.4355 1.1468 -0.5135
C -0.6313 2.4318 -0.1823
H 0.2640 -3.5683 -0.9274
O -0.1792 -1.5674 -1.2039
H -1.0609 3.1140 -0.9033
H 2.1278 1.2032 0.1357

Structure: C#C/C=C\[C@H](C=O)COC

17
C5H8N2OS
H 0.4100 1.0492 -1.8757
C 1.0840 0.6119 0.1292
N 2.4427 3.4061 -1.4136
H -1.5685 -2.4927 1.7174
N -0.2217 -1.4225 -0.3808
C 1.6254 2.6115 -1.2208
H -2.6674 -1.4619 0.7775
S -0.9253 -0.1841 1.8222
H -2.7478 -1.4548 2.5587
H 1.2961 1.1529 1.0500
C 0.0301 -0.4264 0.3832
H 0.3857 -2.2225 -1.9513
H -0.3061 2.0861 -0.6420
H 1.9964 0.1175 -0.1985
O 0.6466 -1.4188 -1.4967
C 0.6130 1.5914 -0.9543
C -2.0933 -1.5427 1.6955

Structure: CS/C(CCC#N)=N/O

17
C5H8N2OS
H -1.8326 -0.3995 1.1745
O -0.1025 1.8258 1.8148
H -0.2585 2.7731 1.8279
H -1.2031 -0.0833 2.8107
C 0.5287 -0.7804 -1.9237
C -1.1867 -0.7631 1.9683
H 2.3399 -0.3105 -0.8889
C 1.3637 0.1540 -1.0399
N -1.9256 0.0968 -2.1806
H 0.9869 -0.8739 -2.9070
C 0.7232 0.4174 0.2933
H -1.5076 -1.7572 2.2695
H 0.4801 -1.7724 -1.4774
H 1.5153 1.1132 -1.5307
C -0.8419 -0.2946 -2.0858
N 0.4259 1.6375 0.5386
S 0.4949 -0.9829 1.3364

Structure: CS/C(CCC#N)=N\O

11
CH5BO4
B 0.9907 0.3243 -0.1283
O -1.1792 -0.5199 0.8506
O -1.8012 0.7298 0.4222
H 1.9586 -0.4651 -1.6312
H 0.2573 -1.7374 0.2238
H -0.6068 -0.9475 -1.0927
H 0.2255 1.3407 1.3118
H -2.7233 0.4524 0.4080
O 1.0144 1.3357 0.7656
C -0.1551 -0.7809 -0.1102
O 2.0190 0.2677 -1.0197

Structure: OOCB(O)O

19
C7H9NO2
C 0.4582 1.2345 0.7012
C 0.1202 -1.0207 1.6938
C 0.1830 -2.5235 1.7342
O -1.4803 2.3186 -0.2433
H -0.8186 -2.9375 1.8614
H -0.3243 -0.5596 2.5680
H 0.7669 -2.8545 2.5945
C -0.4433 1.7301 -0.4043
H -1.7341 1.3610 -2.6520
O 0.0594 1.4183 -1.6083
H -0.2261 1.4865 -3.6011
C 0.5580 -0.2618 0.6926
H 0.9961 -0.7190 -0.1868
H 1.4463 1.6704 0.5440
C 0.7696 -3.1104 0.5310
H 0.0553 1.5963 1.6430
C -0.7530 1.8235 -2.7164
N 1.2346 -3.5563 -0.4283
H -0.8678 2.9040 -2.7232

Structure: COC(=O)C/C=C/CC#N

23
C9H12O2
H -0.5632 3.4496 -2.0236
C -2.3857 -2.0871 1.5519
C -1.0742 -0.6017 0.1251
H 2.3178 1.0839 0.7702
C 0.0784 1.0134 -1.3235
C 0.0789 -0.1572 -0.4117
H 2.3837 -1.5614 2.3215
O 1.0863 1.4885 -1.7945
C -1.1988 -1.6942 1.0697
C 2.1453 0.0313 0.9629
H -2.4655 -2.8976 2.2606
C 2.5442 -0.5114 2.1114
H -2.1928 2.9299 -2.5388
H -0.2995 -2.1944 1.4027
H 3.0454 0.0740 2.8683
O -1.1452 1.5077 -1.5749
H 2.0313 -0.6749 -1.0377
C 1.4411 -0.7313 -0.1225
H 1.3600 -1.7793 0.1599
H -1.9930 -0.1029 -0.1555
H -0.7414 2.3735 -3.4176
C -1.1523 2.6407 -2.4475
H -3.3007 -1.5990 1.2436

Structure: C=C/C=C(\CC=C)C(=O)OC